## Geometry and vibrations (computed, gas phase, Å, at the energy minimum)

### C=C(C)[C@H]1CC[C@@H]1SC, C8H14S

Frequencies (harmonic, cm-1): 49, 52, 111, 143, 159, 173, 191, 271, 285, 366, 370, 496, 528, 563, 691, 740, 764, 797, 902, 911, 931, 942, 972, 973, 984, 1002, 1041, 1045, 1075, 1100, 1118, 1206, 1219, 1251, 1261, 1264, 1286, 1305, 1356, 1394, 1420, 1448, 1476, 1486, 1487, 1491, 1498, 1506, 1702, 3021, 3030, 3041, 3046, 3067, 3072, 3092, 3124, 3126, 3128, 3138, 3146, 3148, 3235
Zero-point energy: 126.1 kcal/mol
Entropy at 298.15 K (vibrations below 60 cm^-1 counted as 60): 428.5 J/(mol K)
Rotational constants (GHz): 2.182, 0.931, 0.708

23
C8H14S
C 0.7304 -0.1593 -0.1623
H -2.5826 1.6537 -1.0394
H 0.9813 0.8634 0.1287
H 3.8296 -1.4899 1.3400
C 0.8925 -0.3587 -1.6847
H 3.5025 -1.0268 -0.3382
C -1.6264 0.2232 1.9834
H -1.0629 -1.3532 -0.2622
H -1.8576 -0.8263 2.1751
C -1.7063 0.5217 0.5152
C -0.8043 -0.2931 -0.3552
H 3.3866 0.1836 0.9638
H -0.6770 1.1276 -2.0091
H -0.6152 0.3902 2.3569
H -3.1765 2.0213 0.6701
H 1.0438 -1.4126 -1.9138
C -2.5293 1.4486 0.0202
H -1.1877 -0.4757 -2.5764
S 1.4989 -1.3159 0.9725
C 3.2196 -0.8587 0.6989
C -0.5865 0.0554 -1.8429
H 1.6457 0.2399 -2.1914
H -2.3185 0.8418 2.5507

### c1[nH]cc2c1CC[C@H]1CC[C@@H]21, C10H13N

Frequencies (harmonic, cm-1): 81, 150, 184, 288, 310, 356, 414, 443, 470, 550, 622, 635, 652, 684, 701, 745, 758, 783, 873, 910, 917, 934, 942, 950, 985, 1012, 1071, 1081, 1103, 1115, 1133, 1180, 1204, 1206, 1224, 1237, 1254, 1264, 1272, 1299, 1309, 1352, 1363, 1385, 1394, 1414, 1480, 1483, 1486, 1498, 1506, 1563, 1618, 3022, 3024, 3052, 3058, 3066, 3067, 3070, 3076, 3113, 3128, 3257, 3260, 3697
Zero-point energy: 132.6 kcal/mol
Entropy at 298.15 K (vibrations below 60 cm^-1 counted as 60): 379.4 J/(mol K)
Rotational constants (GHz): 2.017, 1.055, 0.792

24
C10H13N
H 1.6700 -0.8227 1.0769
C -0.7692 -0.3373 -0.6388
C 1.3922 0.8956 -0.2643
H -0.9804 1.5724 2.1750
C 2.1318 -0.3847 0.1931
N -2.8079 -1.1318 -0.2693
H -1.8773 -1.5679 -2.1404
H 2.0724 1.5247 -0.8403
C 0.6430 1.7382 0.7546
H -3.6854 -1.5931 -0.4099
C 1.6434 -1.0800 -1.0949
H 0.1043 2.5287 0.2249
C -1.7903 -1.0831 -1.1839
H 0.1901 0.2766 2.2694
H 1.2941 -2.1072 -1.0162
C 0.5521 0.0169 -1.2381
H 2.3802 -1.0069 -1.8942
H -3.1343 -0.3372 1.6862
C -1.1968 0.0794 0.6559
H 0.4252 0.4141 -2.2455
H 1.3545 2.2272 1.4236
C -0.3558 0.9147 1.5694
C -2.4614 -0.4248 0.8514
H 3.2053 -0.3117 0.3556

### N#Cc1cccc(C(=O)CC2CC2)c1, C12H11NO

Frequencies (harmonic, cm-1): 31, 46, 80, 86, 131, 148, 169, 230, 292, 363, 380, 384, 418, 432, 482, 529, 562, 622, 669, 698, 747, 778, 812, 825, 856, 882, 901, 929, 960, 971, 998, 1016, 1017, 1040, 1053, 1077, 1110, 1133, 1150, 1184, 1191, 1201, 1232, 1259, 1271, 1310, 1343, 1362, 1434, 1452, 1464, 1477, 1518, 1522, 1627, 1649, 1751, 2282, 3018, 3058, 3143, 3148, 3186, 3198, 3210, 3212, 3218, 3230, 3244
Zero-point energy: 125.0 kcal/mol
Entropy at 298.15 K (vibrations below 60 cm^-1 counted as 60): 469.6 J/(mol K)
Rotational constants (GHz): 1.281, 0.355, 0.285

25
C12H11NO
C 1.5279 0.3812 0.7154
C -1.7126 -2.0231 -2.9021
C 3.8486 0.2430 1.4780
H -2.2531 -2.5361 -0.8076
O -1.9825 0.9594 0.0703
C -1.7519 -0.7803 -2.0611
C 2.2164 1.6168 2.6826
C -0.5478 -0.4253 -1.2406
C 2.5163 0.7544 1.6281
H -0.0873 -1.3329 -0.8391
H 0.2212 0.0552 -1.8543
H -3.6443 -1.9096 -1.7980
H -2.2007 -2.0010 -3.8639
C -2.5753 -1.9696 -1.6695
C 0.9227 2.1057 2.8197
C -0.0616 1.7361 1.9148
H 0.6861 2.7743 3.6342
C -0.8703 0.5043 -0.0900
N 4.9227 -0.1722 1.3551
C 0.2337 0.8719 0.8581
H -1.0733 2.1045 2.0049
H 2.9917 1.8956 3.3809
H 1.7877 -0.2870 -0.0921
H -0.8177 -2.6271 -2.8624
H -2.2966 0.0619 -2.4615

### C[C@H]1CCC=C1CO, C7H12O

Frequencies (harmonic, cm-1): 76, 112, 164, 230, 264, 303, 320, 371, 431, 541, 630, 684, 780, 830, 860, 918, 936, 964, 986, 1019, 1051, 1067, 1109, 1134, 1188, 1198, 1224, 1259, 1284, 1320, 1334, 1348, 1359, 1391, 1410, 1421, 1488, 1503, 1504, 1507, 1518, 1695, 3006, 3025, 3028, 3029, 3041, 3082, 3092, 3102, 3106, 3115, 3182, 3835
Zero-point energy: 112.0 kcal/mol
Entropy at 298.15 K (vibrations below 60 cm^-1 counted as 60): 373.9 J/(mol K)
Rotational constants (GHz): 3.015, 1.686, 1.218

20
C7H12O
H 0.2629 -1.7830 1.9442
H -2.5126 0.0878 -0.2728
C -0.2753 1.6055 -1.2732
H -2.3916 -1.3851 0.6879
C 1.5950 0.1999 -0.3329
H 0.5059 2.0486 -1.8962
H 2.5186 -1.6591 0.3197
H 2.2744 -0.4719 1.5872
H -1.7014 -1.3385 -0.9350
O -0.9428 2.6031 -0.5034
C -0.5391 -0.2808 0.5463
C 0.3026 0.5311 -0.4152
H -1.0412 1.2013 -1.9342
C 0.4151 -1.4271 0.9265
H 0.2286 -2.2644 0.2506
C -1.8655 -0.7538 -0.0280
H -0.7491 0.3383 1.4253
H 2.3864 0.6797 -0.8940
H -0.3056 2.9577 0.1201
C 1.8346 -0.8896 0.6771